## Enthalpies of isomers (calculated, gas phase, 298.15 K)

### C8H16O2 (±0.8 kJ/mol)

isomer,enthalpy above the lowest of these (kJ/mol)
OC[C@@H]1CCC[C@H](CO)C1,0.0
OC[C@@H]1CCC[C@@H](CO)C1,6.7

### C9H14N2O4 (±1 kJ/mol)

isomer,enthalpy above the lowest of these (kJ/mol)
CC(=O)[C@@H]1[C@@H](C(N)=O)CCC[C@H]1[N+](=O)[O-],0.0
CC(=O)[C@H]1[C@@H](C(N)=O)CCC[C@@H]1[N+](=O)[O-],8.8
CC(=O)[C@@H]1[C@@H](C(N)=O)CCC[C@@H]1[N+](=O)[O-],9.2
CC(=O)[C@@H]1[C@H](C(N)=O)CCC[C@@H]1[N+](=O)[O-],15.5

### C11H10OS (±2 kJ/mol)

isomer,enthalpy above the lowest of these (kJ/mol)
CSc1ccc2cccc(O)c2c1,0.0
OCc1cccc2ccc(S)cc12,16.4
OCc1ccc2cccc(S)c2c1,17.7
COc1cccc2ccc(S)cc12,40.5

### C7H14O3S2 (±0.9 kJ/mol)

isomer,enthalpy above the lowest of these (kJ/mol)
CC(C)[C@@H]1SCO[C@H]1S(C)(=O)=O,0.0
CC(C)[C@@H]1SCO[C@@H]1S(C)(=O)=O,16.9

### C7H15P (±0.8 kJ/mol)

isomer,enthalpy above the lowest of these (kJ/mol)
C[C@@H]1CC[C@H]1P(C)C,0.0
C[C@@H]1CC[C@@H]1P(C)C,4.1

### C10H16O2 (±0.9 kJ/mol)

isomer,enthalpy above the lowest of these (kJ/mol)
COC(=O)[C@@H]1CC[C@H]1C1CCC1,0.0
COC(=O)[C@@H]1CC[C@@H]1C1CCC1,1.2

### C9H9ClF3N3O (±1.1 kJ/mol)

isomer,enthalpy above the lowest of these (kJ/mol)
O=C[C@@]1(Cl)CCc2nn[nH]c2C[C@@H]1C(F)(F)F,0.0
O=C[C@@]1(Cl)CCc2nn[nH]c2C[C@H]1C(F)(F)F,1.5

### C5H9NO2 (±0.8 kJ/mol)

isomer,enthalpy above the lowest of these (kJ/mol)
CO[C@@H]1C[C@@H]1/C=N\O,0.0
CO[C@@H]1C[C@H]1/C=N\O,0.5
CO[C@@H]1C[C@@H]1/C=N/O,0.5
CO[C@@H]1C[C@H]1/C=N/O,0.5